**Conformers (calculated, isolated molecules, atoms numbered as in the SMILES, hydrogens last, machine-learned potential, ±0.4 kJ/mol)**

O=C(N[C@H]1CC[C@H](CCc2ccnnc2)C1)N1C[C@H]1CCO

conformer: shape | energy above the lowest (kJ/mol)
1: O1-C2-N3-C4 -2°; C2-N3-C4-C5 70°; C6-C7-C8-C9 63°; C7-C8-C9-C10 51°; C8-C9-C10-C11 -139°; hydrogen bond N3-H···O22 2.14 Å; hydrogen bond O22-H···N14 2.01 Å | 0.0
2: O1-C2-N3-C4 9°; C2-N3-C4-C5 177°; C6-C7-C8-C9 179°; C7-C8-C9-C10 -61°; C8-C9-C10-C11 -82° | 27.8
3: O1-C2-N3-C4 -2°; C2-N3-C4-C5 168°; C6-C7-C8-C9 178°; C7-C8-C9-C10 -180°; C8-C9-C10-C11 -94° | 33.0
4: O1-C2-N3-C4 0°; C2-N3-C4-C5 176°; C6-C7-C8-C9 180°; C7-C8-C9-C10 -179°; C8-C9-C10-C11 -88° | 35.2
5: O1-C2-N3-C4 -3°; C2-N3-C4-C5 167°; C6-C7-C8-C9 176°; C7-C8-C9-C10 -64°; C8-C9-C10-C11 -78° | 37.0

O=C(N[C@H]1CC[C@H](CCc2ccnnc2)C1)N1C[C@@H]1CCO

1: O1-C2-N3-C4 -8°; C2-N3-C4-C5 173°; C6-C7-C8-C9 58°; C7-C8-C9-C10 55°; C8-C9-C10-C11 47° | 0.0
2: O1-C2-N3-C4 11°; C2-N3-C4-C5 172°; C6-C7-C8-C9 161°; C7-C8-C9-C10 53°; C8-C9-C10-C11 -111°; hydrogen bond O22-H···N13 1.98 Å | 2.4
3: O1-C2-N3-C4 -5°; C2-N3-C4-C5 173°; C6-C7-C8-C9 66°; C7-C8-C9-C10 -177°; C8-C9-C10-C11 87°; hydrogen bond N3-H···O22 2.13 Å | 2.9
4: O1-C2-N3-C4 -2°; C2-N3-C4-C5 -69°; C6-C7-C8-C9 176°; C7-C8-C9-C10 -69°; C8-C9-C10-C11 -90° | 13.4
5: O1-C2-N3-C4 -5°; C2-N3-C4-C5 141°; C6-C7-C8-C9 61°; C7-C8-C9-C10 59°; C8-C9-C10-C11 -110° | 15.5

O=C(N[C@H]1CC[C@@H](CCc2ccnnc2)C1)N1C[C@H]1CCO

1: O1-C2-N3-C4 9°; C2-N3-C4-C5 -64°; C6-C7-C8-C9 -170°; C7-C8-C9-C10 -74°; C8-C9-C10-C11 -67°; hydrogen bond N3-H···O22 2.08 Å | 0.0
2: O1-C2-N3-C4 9°; C2-N3-C4-C5 68°; C6-C7-C8-C9 -64°; C7-C8-C9-C10 -64°; C8-C9-C10-C11 103°; hydrogen bond O22-H···O1 2.09 Å | 8.1
3: O1-C2-N3-C4 9°; C2-N3-C4-C5 179°; C6-C7-C8-C9 62°; C7-C8-C9-C10 78°; C8-C9-C10-C11 30° | 14.5
4: O1-C2-N3-C4 -5°; C2-N3-C4-C5 162°; C6-C7-C8-C9 180°; C7-C8-C9-C10 65°; C8-C9-C10-C11 76° | 19.3
5: O1-C2-N3-C4 -2°; C2-N3-C4-C5 164°; C6-C7-C8-C9 -64°; C7-C8-C9-C10 -180°; C8-C9-C10-C11 96° | 22.2

C=CO[C@H](C=C)/C=C/C#CC

1: C1-C2-O3-C4 -1°; C2-O3-C4-C5 -163°; O3-C4-C5-C6 -3°; O3-C4-C7-C8 -134° | 0.0
2: C1-C2-O3-C4 -2°; C2-O3-C4-C5 -161°; O3-C4-C5-C6 -140°; O3-C4-C7-C8 -135° | 0.7
3: C1-C2-O3-C4 7°; C2-O3-C4-C5 -82°; O3-C4-C5-C6 -8°; O3-C4-C7-C8 -126° | 1.1
4: C1-C2-O3-C4 2°; C2-O3-C4-C5 -77°; O3-C4-C5-C6 135°; O3-C4-C7-C8 140° | 1.6
5: C1-C2-O3-C4 2°; C2-O3-C4-C5 -79°; O3-C4-C5-C6 -142°; O3-C4-C7-C8 -126° | 2.9

C=CO[C@H](C=C)/C=C\C#CC

1: C1-C2-O3-C4 0°; C2-O3-C4-C5 -164°; O3-C4-C5-C6 128°; O3-C4-C7-C8 -136° | 0.0
2: C1-C2-O3-C4 7°; C2-O3-C4-C5 -83°; O3-C4-C5-C6 -6°; O3-C4-C7-C8 -142° | 2.4
3: C1-C2-O3-C4 1°; C2-O3-C4-C5 -76°; O3-C4-C5-C6 139°; O3-C4-C7-C8 -145° | 3.4
4: C1-C2-O3-C4 -175°; C2-O3-C4-C5 -169°; O3-C4-C5-C6 -3°; O3-C4-C7-C8 -122° | 4.6
5: C1-C2-O3-C4 -174°; C2-O3-C4-C5 -171°; O3-C4-C5-C6 129°; O3-C4-C7-C8 -119° | 6.3

NC(=O)N(C(=O)O)C1CCC1

1: H12-N1-C2-O3 -1°; N1-C2-N4-C5 -1°; C2-N4-C5-O6 1°; N4-C5-O7-H14 -180°; C2-N4-C8-C9 123°; hydrogen bond N1-H···O6 1.83 Å | 0.0
2: H12-N1-C2-O3 167°; N1-C2-N4-C5 27°; C2-N4-C5-O6 -20°; N4-C5-O7-H14 179°; C2-N4-C8-C9 43°; hydrogen bond N1-H···O6 1.87 Å | 1.6
3: H12-N1-C2-O3 163°; N1-C2-N4-C5 159°; C2-N4-C5-O6 -160°; N4-C5-O7-H14 -5°; C2-N4-C8-C9 -46°; hydrogen bond O7-H···O3 1.61 Å | 4.8
4: H12-N1-C2-O3 10°; N1-C2-N4-C5 164°; C2-N4-C5-O6 -166°; N4-C5-O7-H14 -2°; C2-N4-C8-C9 -139°; hydrogen bond O7-H···O3 1.60 Å | 5.6
5: H12-N1-C2-O3 -164°; N1-C2-N4-C5 -178°; C2-N4-C5-O6 178°; N4-C5-O7-H14 -1°; C2-N4-C8-C9 54°; hydrogen bond O7-H···O3 1.56 Å | 9.4